**Bond dissociation enthalpies of COCCC=C[N+](=O)[O-], computed (gas phase, 298.15 K, ±0.02 eV)**

bond: radicals formed, bond dissociation enthalpy (eV)
C-O: [CH3] (methyl radical) + [O]CCC=C[N+](=O)[O-], 3.677
C-O: C[O] (methoxy radical) + [CH2]CC=C[N+](=O)[O-], 3.749
C-C: [CH2]OC + [CH2]C=C[N+](=O)[O-], 3.099
C-C: [CH2]COC + [CH]=C[N+](=O)[O-], 4.578
C-H: [CH2]OCCC=C[N+](=O)[O-] + [H] (hydrogen atom), 4.199
C-H: CO[CH]CC=C[N+](=O)[O-] + [H] (hydrogen atom), 4.121
C-H: COC[CH]C=C[N+](=O)[O-] + [H] (hydrogen atom), 3.704
C-H: COCC[C]=C[N+](=O)[O-] + [H] (hydrogen atom), 4.756
C-H: COCCC=[C][N+](=O)[O-] + [H] (hydrogen atom), 5.061
C-N: [CH]=CCCOC + O=[N+][O-], 3.163